## Computed conformers (isolated molecules, atoms numbered as in the SMILES, hydrogens last, machine-learned potential, ±0.1 kcal/mol)

### FC(F)(F)Oc1ccnc(-c2cccs2)n1

conformer,shape,relative energy (kcal/mol)
1,F1-C2-O5-C6 180°; C2-O5-C6-C7 -180°; N9-C10-C11-C12 180°,0.00
2,F1-C2-O5-C6 -61°; C2-O5-C6-C7 180°; N9-C10-C11-C12 -1°,0.19
3,F1-C2-O5-C6 -180°; C2-O5-C6-C7 0°; N9-C10-C11-C12 180°,1.70
4,F1-C2-O5-C6 -61°; C2-O5-C6-C7 0°; N9-C10-C11-C12 0°,1.87
5,F1-C2-O5-C6 -64°; C2-O5-C6-C7 83°; N9-C10-C11-C12 0°,3.38

### CO[C@H]1CSC[C@H](CCNC(C)=O)[C@H]1C(F)(F)F

conformer,shape,relative energy (kcal/mol)
1,C1-O2-C3-C4 63°; C6-C7-C8-C9 -52°; C7-C8-C9-N10 -72°; C8-C9-N10-C11 103°; C9-N10-C11-C12 180°; O2 on C3 axial; C8 on C7 equatorial; C15 on C14 equatorial,0.00
2,C1-O2-C3-C4 64°; C6-C7-C8-C9 64°; C7-C8-C9-N10 176°; C8-C9-N10-C11 81°; C9-N10-C11-C12 -175°; O2 on C3 axial; C8 on C7 equatorial; C15 on C14 equatorial,1.23
3,C1-O2-C3-C4 163°; C6-C7-C8-C9 86°; C7-C8-C9-N10 -69°; C8-C9-N10-C11 100°; C9-N10-C11-C12 176°; O2 on C3 equatorial; C8 on C7 axial; C15 on C14 axial,2.88
4,C1-O2-C3-C4 64°; C6-C7-C8-C9 -65°; C7-C8-C9-N10 75°; C8-C9-N10-C11 74°; C9-N10-C11-C12 176°; O2 on C3 axial; C8 on C7 equatorial; C15 on C14 equatorial,3.09
5,C1-O2-C3-C4 83°; C6-C7-C8-C9 -74°; C7-C8-C9-N10 66°; C8-C9-N10-C11 76°; C9-N10-C11-C12 -172°,3.43

### CO[C@H]1CSC[C@H](CCNC(C)=O)[C@@H]1C(F)(F)F

conformer,shape,relative energy (kcal/mol)
1,C1-O2-C3-C4 86°; C6-C7-C8-C9 68°; C7-C8-C9-N10 61°; C8-C9-N10-C11 -98°; C9-N10-C11-C12 178°; O2 on C3 equatorial; C8 on C7 axial; C15 on C14 equatorial,0.00
2,C1-O2-C3-C4 85°; C6-C7-C8-C9 59°; C7-C8-C9-N10 172°; C8-C9-N10-C11 157°; C9-N10-C11-C12 177°; O2 on C3 equatorial; C8 on C7 axial; C15 on C14 equatorial,3.07
3,C1-O2-C3-C4 60°; C6-C7-C8-C9 70°; C7-C8-C9-N10 58°; C8-C9-N10-C11 73°; C9-N10-C11-C12 -176°; O2 on C3 axial; C8 on C7 equatorial; C15 on C14 axial,3.32
4,C1-O2-C3-C4 87°; C6-C7-C8-C9 59°; C7-C8-C9-N10 172°; C8-C9-N10-C11 -161°; C9-N10-C11-C12 180°; O2 on C3 equatorial; C8 on C7 axial; C15 on C14 equatorial,3.39
5,C1-O2-C3-C4 60°; C6-C7-C8-C9 173°; C7-C8-C9-N10 -168°; C8-C9-N10-C11 -84°; C9-N10-C11-C12 177°; O2 on C3 axial; C8 on C7 equatorial; C15 on C14 axial,4.52

### CO[C@H]1CSC[C@@H](CCNC(C)=O)[C@@H]1C(F)(F)F

conformer,shape,relative energy (kcal/mol)
1,C1-O2-C3-C4 149°; C6-C7-C8-C9 178°; C7-C8-C9-N10 50°; C8-C9-N10-C11 -115°; C9-N10-C11-C12 179°; O2 on C3 axial; C8 on C7 axial; C15 on C14 axial,0.00
2,C1-O2-C3-C4 59°; C6-C7-C8-C9 -175°; C7-C8-C9-N10 -86°; C8-C9-N10-C11 -174°; C9-N10-C11-C12 177°; O2 on C3 axial; C8 on C7 axial; C15 on C14 axial; hydrogen bond N10-H···O2 1.98 Å,1.12
3,C1-O2-C3-C4 154°; C6-C7-C8-C9 -53°; C7-C8-C9-N10 85°; C8-C9-N10-C11 -127°; C9-N10-C11-C12 176°; O2 on C3 axial; C8 on C7 axial; C15 on C14 axial,2.67
4,C1-O2-C3-C4 66°; C6-C7-C8-C9 -174°; C7-C8-C9-N10 -84°; C8-C9-N10-C11 179°; C9-N10-C11-C12 -2°; O2 on C3 axial; C8 on C7 axial; C15 on C14 axial; hydrogen bond N10-H···O2 1.99 Å,3.84
5,C1-O2-C3-C4 154°; C6-C7-C8-C9 -59°; C7-C8-C9-N10 -177°; C8-C9-N10-C11 148°; C9-N10-C11-C12 176°; O2 on C3 axial; C8 on C7 axial; C15 on C14 axial,4.12

### C#C[C@H]1C[C@H](N(C)C)OC1=O

conformer,shape,relative energy (kcal/mol)
1,C4-C5-N6-C7 -56°,0.00
2,C4-C5-N6-C7 170°,0.17
3,C4-C5-N6-C7 -167°,1.60
4,C4-C5-N6-C7 61°,2.39
5,C4-C5-N6-C7 76°,3.43

### CC(=O)C[C@H](CO)CCl

conformer,shape,relative energy (kcal/mol)
1,C1-C2-C4-C5 148°; C2-C4-C5-C6 75°; C4-C5-C6-O7 -81°; C5-C6-O7-H18 48°; C4-C5-C8-Cl9 -56°; hydrogen bond O7-H···O3 1.84 Å,0.00
2,C1-C2-C4-C5 -168°; C2-C4-C5-C6 -171°; C4-C5-C6-O7 175°; C5-C6-O7-H18 169°; C4-C5-C8-Cl9 58°,0.57
3,C1-C2-C4-C5 -174°; C2-C4-C5-C6 -165°; C4-C5-C6-O7 -48°; C5-C6-O7-H18 -60°; C4-C5-C8-Cl9 62°,0.73
4,C1-C2-C4-C5 -176°; C2-C4-C5-C6 -167°; C4-C5-C6-O7 63°; C5-C6-O7-H18 -176°; C4-C5-C8-Cl9 62°,0.75
5,C1-C2-C4-C5 126°; C2-C4-C5-C6 46°; C4-C5-C6-O7 49°; C5-C6-O7-H18 -82°; C4-C5-C8-Cl9 62°; hydrogen bond O7-H···O3 2.01 Å,1.09